Bonds broken and formed (computed, isolated molecules, 298.15 K, bond dissociation enthalpies in kcal/mol, machine-learned potential, ±0.5 kcal/mol):

OCC1CCC=C1[SiH3] + C -> C[SiH3] + OCC1C=CCC1; broken Si-C in OCC1CCC=C1[SiH3] 101.1, C-H in C 104.7; formed Si-C in C[SiH3] 88.8, C-H in OCC1C=CCC1 113.6; ΔH 205.8 - 202.4 = 3.4 kcal/mol

C#CCc1cnn[nH]1 + N -> C#CCN + c1c[nH]nn1; broken C-C in C#CCc1cnn[nH]1 100.2, N-H in N 107.2; formed C-N in C#CCN 73.8, C-H in c1c[nH]nn1 121.4; ΔH 207.4 - 195.2 = 12.2 kcal/mol